**Isomers of C11H17FO (computed, isolated molecules, 298.15 K, machine-learned potential, ±0.2 kcal/mol)**

isomer                                       ΔH relative to the lowest isomer listed (kcal/mol)
F[C@@H]1CC[C@@H]2[C@H]3CCOCC[C@H]3[C@H]21    18.1
F[C@@H]1CC[C@H]2[C@@H]3CCOCC[C@H]3[C@@H]21   17.2
F[C@@H]1CC[C@@H]2[C@H]3CCOCC[C@@H]3[C@@H]21  0.7
F[C@@H]1CC[C@@H]2[C@@H]3CCOCC[C@H]3[C@@H]21  0.0